Tautomeric equilibria, computed (isolated molecules, 298.15 K, from a machine-learned potential, ±1.9 kJ/mol)

tautomer A: tautomer B, ΔH (A to B) (kJ/mol), ΔG (A to B) (kJ/mol)
- NC(=O)CNC(=O)OCBr: N=C(O)CN=C(O)OCBr, 132.0, 135.7
- NC(=O)CNC(=O)OCBr: NC(=O)CN=C(O)OCBr, 71.3, 74.1
- NC(=O)CNC(=O)OCBr: NC(O)=CN=C(O)OCBr, 161.2, 160.7
- NC(=O)CNC(=O)OCBr: N=C(O)CNC(=O)OCBr, 52.1, 54.3